## Computed geometry (isolated molecules, Å, at the energy minimum)

### CN(COCc1ccccc1)[C@]1(/C=N/O)CCC[C@H]1F, C15H21FN2O2

41
CN(COCc1ccccc1)[C@]1(/C=N/O)CCC[C@H]1F C15H21FN2O2
F 0.5432 -1.8510 1.0233
H -0.1355 -2.0505 -1.9750
C 1.6108 -1.1184 1.5361
C 2.4203 0.1335 3.4287
H 1.9362 -2.0260 3.4804
C 1.5879 0.3578 1.1177
H -2.0540 -0.1603 -4.3166
H -2.0700 -1.5951 -0.2908
H -4.5289 -1.3237 -0.2017
H -0.0317 -0.9380 -3.3537
H -1.4003 2.8350 2.8988
H 3.3910 -0.1598 3.8237
C 2.0662 1.9518 -0.6679
H -5.7515 -0.4749 -2.1781
H 3.5836 0.7987 1.7022
N -0.0206 1.7949 2.2005
H 1.9199 0.7235 4.1922
O 0.1499 -0.0758 -1.4790
C -1.9056 -0.8981 -2.3116
H 2.0878 -0.1321 -2.1849
C 2.5900 0.9434 2.1258
H 2.6347 2.5433 0.0458
C -3.9817 -0.2667 -3.3726
C -4.6777 -0.5913 -2.2155
C 1.5748 -1.0948 3.0507
O -1.3779 2.1548 2.2224
C -3.9892 -1.0691 -1.1029
H 1.6715 -1.3550 -0.9637
H 1.0608 2.3739 -0.7509
H 2.5263 -1.5735 1.1515
H 0.5372 -0.9625 3.3561
C 0.1898 0.9001 1.3203
C -2.5984 -0.4181 -3.4174
H 2.4329 2.0061 2.2834
N 2.0694 0.5520 -0.2562
H -0.6134 0.5208 0.6969
C -2.6108 -1.2236 -1.1522
C 1.5369 -0.3115 -1.2552
C -0.4160 -1.0525 -2.3336
H -4.5114 0.1048 -4.2385
H 2.5537 2.0277 -1.6385

Rotational constants (GHz): 0.582, 0.200, 0.187

### CN(COCc1ccccc1)[C@]1(/C=N\O)CCC[C@@H]1F, C15H21FN2O2

41
CN(COCc1ccccc1)[C@]1(/C=N\O)CCC[C@@H]1F C15H21FN2O2
C 1.4104 -3.1339 -2.7773
C 0.0233 1.2830 0.8149
O -0.3691 3.9362 1.9367
H -2.5688 2.0852 0.5888
H 2.5332 0.7389 2.4249
H 0.2619 -1.5644 -3.6954
H 2.3560 -4.6799 -1.6224
H -0.1631 1.7455 -2.1397
H 1.6154 2.4942 -0.1234
H 0.8616 2.0183 3.4345
C 1.5711 0.2307 2.3823
H -2.1170 -1.0010 -0.8636
H -1.5908 3.1123 -0.4801
H 2.1144 -3.2050 -3.5947
C -0.3774 0.8310 -1.5740
H 1.7149 -0.7645 2.7960
N -0.9336 1.0920 -0.2682
C 1.5466 -3.9651 -1.6682
F -1.3873 -0.0122 2.1965
H -2.6406 1.8504 -1.1567
C -1.6816 -1.1256 -1.8566
C 1.0549 0.1449 0.9330
C 0.6408 -3.8671 -0.6186
C 0.3696 -2.2157 -2.8380
H -1.0882 -2.8463 0.1489
C -0.3949 -2.9388 -0.6780
C -1.9832 2.0986 -0.3271
H 0.7454 -4.5035 0.2490
N 0.6708 3.7747 1.0083
C -0.6535 1.1772 2.1929
H -2.4530 -1.4867 -2.5360
H 0.1630 0.5293 4.0656
C 0.5007 1.0279 3.1601
C -0.5427 -2.1113 -1.7878
H 0.5406 0.2540 -1.4567
H -0.3184 4.8755 2.1276
H 1.8618 0.2312 0.2071
C 0.8053 2.5750 0.5955
O -1.2972 0.1359 -2.3873
H 0.5403 -0.7970 0.7538
H -1.3419 1.9760 2.4332

Rotational constants (GHz): 0.600, 0.226, 0.199

### CCBCOc1ccccc1, C9H13BO

24
CCBCOc1ccccc1 C9H13BO
O 0.1307 -0.0405 -0.0536
C 1.2238 -2.0987 -0.1416
H -1.6428 -3.8421 1.7539
C -0.8354 -3.3589 1.2217
C -0.9801 0.7555 0.3362
H -1.1192 0.7163 1.4259
B -0.8163 2.2466 -0.1010
H -1.7172 2.9752 0.1993
C 0.2688 -4.0941 0.8208
C -0.9270 -1.9929 0.9508
H -1.9105 0.3562 -0.0915
H 1.3874 4.4836 -1.7860
H 1.3098 2.4641 -0.2754
H -1.7965 -1.4437 1.2752
H 2.0138 -1.5859 -0.6713
H 0.4273 4.8570 -0.3595
C 1.3002 -3.4526 0.1356
C 0.1085 -1.3630 0.2663
H 2.1685 -4.0118 -0.1835
H 0.3300 -5.1505 1.0369
C 0.4765 4.2266 -1.2469
H 0.5349 2.1115 -1.7601
C 0.4343 2.7487 -0.8725
H -0.3694 4.4934 -1.8796

Rotational constants (GHz): 3.614, 0.444, 0.398

### C=CCCC(=O)SCC, C7H12OS

21
C=CCCC(=O)SCC C7H12OS
S 1.5801 0.1314 -1.2246
C 2.2274 1.2925 1.2047
H -0.6839 -0.7684 -2.3146
C 2.7302 0.3167 0.1555
O 0.5611 -1.4463 0.6203
H -2.0717 -1.6184 0.2796
C -0.7437 -1.3331 -1.3833
H 2.8766 -0.6760 0.5761
H 3.6661 0.6492 -0.2901
C -2.0613 -1.0537 -0.6522
C -2.2341 0.9333 0.8563
H 1.2850 0.9452 1.6222
H 2.0731 2.2804 0.7744
H -2.8835 -1.4142 -1.2727
H -2.1203 0.3091 1.7330
H 2.9524 1.3773 2.0144
H -0.6661 -2.3945 -1.6239
C 0.4299 -0.9930 -0.4920
C -2.2356 0.4057 -0.3664
H -2.3442 1.9970 1.0099
H -2.3374 1.0598 -1.2266

Rotational constants (GHz): 1.996, 0.906, 0.771